# Computed conformers of CC#C[C@H]1O[C@@H]1OC(F)(F)F (isolated molecules, atoms numbered as in the SMILES, hydrogens last, machine-learned potential, ±0.004 eV)

conformer,shape,relative energy (eV)
1,O5-C6-O7-C8 93°; C6-O7-C8-F9 -58°,0.000
2,O5-C6-O7-C8 -165°; C6-O7-C8-F9 -59°,0.037